Computed reaction enthalpies from bond strengths (isolated molecules, 298.15 K, bond dissociation enthalpies in kcal/mol, from a machine-learned potential, ±0.5 kcal/mol):

Nc1cnc[nH]1 + CCl → Cc1ncc(N)[nH]1 + Cl; broken C-H in Nc1cnc[nH]1 115.7, C-Cl in CCl 83.6; formed C-C in Cc1ncc(N)[nH]1 108.7, H-Cl in Cl 103.0; ΔH 199.3 - 211.7 = -12.4 kcal/mol